## Bond dissociation enthalpies (calculated, isolated molecules, 298.15 K, ±2 kJ/mol)

### COc1c[nH]c(C(=O)O)n1

bond,radicals formed,bond dissociation enthalpy (kJ/mol)
C-H,COc1[c][nH]c(C(=O)O)n1 + [H],512
C-C,COc1c[nH][c]n1 + O=[C]O,476
O-H,COc1c[nH]c(C([O])=O)n1 + [H],472
C-O,COc1c[nH]c([C]=O)n1 + [OH],466
C-O,C[O] + O=C(O)c1n[c]c[nH]1,450
C-H,[CH2]Oc1c[nH]c(C(=O)O)n1 + [H],412
N-H,COC1=C[N]C(C(=O)O)=N1 + [H],381
C-O,[CH3] + [O]c1c[nH]c(C(=O)O)n1,259

### COc1c[nH]c(C(C)(C)C)n1

bond,radicals formed,bond dissociation enthalpy (kJ/mol)
C-H,COc1[c][nH]c(C(C)(C)C)n1 + [H],487
C-C,COc1c[nH][c]n1 + C[C](C)C,445
C-O,C[O] + CC(C)(C)c1n[c]c[nH]1,444
C-H,[CH2]C(C)(C)c1nc(OC)c[nH]1 + [H],424
C-H,[CH2]Oc1c[nH]c(C(C)(C)C)n1 + [H],408
N-H,COC1=C[N]C(C(C)(C)C)=N1 + [H],343
C-C,COc1c[nH]c([C](C)C)n1 + [CH3],306
C-O,[CH3] + CC(C)(C)c1nc([O])c[nH]1,240

### COc1c[nH]c(C(C)=O)n1

bond,radicals formed,bond dissociation enthalpy (kJ/mol)
C-H,COc1[c][nH]c(C(C)=O)n1 + [H],510
C-C,COc1c[nH][c]n1 + C[C]=O,452
C-O,C[O] + CC(=O)c1n[c]c[nH]1,449
C-H,[CH2]Oc1c[nH]c(C(C)=O)n1 + [H],410
C-H,[CH2]C(=O)c1nc(OC)c[nH]1 + [H],401
N-H,COC1=C[N]C(C(C)=O)=N1 + [H],379
C-C,COc1c[nH]c([C]=O)n1 + [CH3],376
C-O,[CH3] + CC(=O)c1nc([O])c[nH]1,257